Calculated conformers (gas phase, atoms numbered as in the SMILES, hydrogens last, machine-learned potential, ±0.1 kcal/mol):

**O/C(=C/CCl)CF**

conformer	shape	relative energy (kcal/mol)
1	H8-O1-C2-C3 -165°; C2-C3-C4-Cl5 81°; O1-C2-C6-F7 -40°	0.00
2	H8-O1-C2-C3 8°; C2-C3-C4-Cl5 112°; O1-C2-C6-F7 -159°	1.47
3	H8-O1-C2-C3 -155°; C2-C3-C4-Cl5 110°; O1-C2-C6-F7 -158°	4.26

**O/C(=C\CCl)CF**

conformer	shape	relative energy (kcal/mol)
1	H8-O1-C2-C3 -21°; C2-C3-C4-Cl5 60°; O1-C2-C6-F7 174°	0.00
2	H8-O1-C2-C3 -163°; C2-C3-C4-Cl5 -110°; O1-C2-C6-F7 -46°	0.08
3	H8-O1-C2-C3 -22°; C2-C3-C4-Cl5 62°; O1-C2-C6-F7 -67°	0.85
4	H8-O1-C2-C3 -15°; C2-C3-C4-Cl5 59°; O1-C2-C6-F7 67°	1.13
5	H8-O1-C2-C3 -166°; C2-C3-C4-Cl5 114°; O1-C2-C6-F7 -179°	3.21

**NS(=O)(=O)c1nc2ccccc2[nH]1**

conformer	shape	relative energy (kcal/mol)
1	H14-N1-S2-O3 50°; N1-S2-C5-N6 41°	0.00
2	H14-N1-S2-O3 49°; N1-S2-C5-N6 5°	0.41
3	H14-N1-S2-O3 142°; N1-S2-C5-N6 69°	1.58

**COCCOC(=N)CCN**

conformer	shape	relative energy (kcal/mol)
1	C1-O2-C3-C4 -75°; O2-C3-C4-O5 -62°; C3-C4-O5-C6 101°; C4-O5-C6-N7 10°; O5-C6-C8-C9 59°; hydrogen bond N10-H···O2 2.25 Å	0.00
2	C1-O2-C3-C4 175°; O2-C3-C4-O5 -57°; C3-C4-O5-C6 -76°; C4-O5-C6-N7 -8°; O5-C6-C8-C9 -82°; hydrogen bond N10-H···O2 2.28 Å	0.24
3	C1-O2-C3-C4 178°; O2-C3-C4-O5 -71°; C3-C4-O5-C6 172°; C4-O5-C6-N7 2°; O5-C6-C8-C9 65°	0.80
4	C1-O2-C3-C4 178°; O2-C3-C4-O5 -72°; C3-C4-O5-C6 179°; C4-O5-C6-N7 -1°; O5-C6-C8-C9 156°; hydrogen bond N7-H···N10 2.20 Å	1.24
5	C1-O2-C3-C4 178°; O2-C3-C4-O5 174°; C3-C4-O5-C6 84°; C4-O5-C6-N7 0°; O5-C6-C8-C9 81°	1.58

**CC/C=C/c1cccc(Cl)c1**

conformer	shape	relative energy (kcal/mol)
1	C1-C2-C3-C4 -120°; C3-C4-C5-C6 170°	0.00
2	C1-C2-C3-C4 118°; C3-C4-C5-C6 9°	0.07

**CC/C=C\c1cccc(Cl)c1**

conformer	shape	relative energy (kcal/mol)
1	C1-C2-C3-C4 110°; C3-C4-C5-C6 141°	0.00
2	C1-C2-C3-C4 -111°; C3-C4-C5-C6 42°	0.13
3	C1-C2-C3-C4 115°; C3-C4-C5-C6 86°	1.50
4	C1-C2-C3-C4 -2°; C3-C4-C5-C6 94°	4.03